# Calculated conformers of COc1oncc1/C(=N\c1n[nH]c([C@@H](O)CCO)c1S)S(N)(=O)=O (isolated molecules, atoms numbered as in the SMILES, hydrogens last, ±0.4 kJ/mol)

| conformer | shape | ΔE (kJ/mol) |
| --- | --- | --- |
| 1 | C1-O2-C3-O4 9°; C6-C7-C8-N9 24°; C8-N9-C10-N11 -118°; N12-C13-C14-O15 -11°; C13-C14-O15-H31 161°; hydrogen bond O15-H···O18 1.92 Å | 0.0 |
| 2 | C1-O2-C3-O4 8°; C6-C7-C8-N9 26°; C8-N9-C10-N11 -118°; N12-C13-C14-O15 -16°; C13-C14-O15-H31 -95° | 12.7 |
| 3 | C1-O2-C3-O4 -85°; C6-C7-C8-N9 25°; C8-N9-C10-N11 25°; N12-C13-C14-O15 13°; C13-C14-O15-H31 88°; hydrogen bond O15-H···O18 1.91 Å | 18.7 |
| 4 | C1-O2-C3-O4 28°; C6-C7-C8-N9 36°; C8-N9-C10-N11 6°; N12-C13-C14-O15 -89°; C13-C14-O15-H31 -53°; hydrogen bond N12-H···O18 1.85 Å | 20.1 |
| 5 | C1-O2-C3-O4 10°; C6-C7-C8-N9 24°; C8-N9-C10-N11 -118°; N12-C13-C14-O15 132°; C13-C14-O15-H31 55° | 24.6 |